Computed bond lengths and angles of C[P@](COC(=O)C1(C(F)F)CCCCCC1)c1ccccn1 (gas phase, atoms numbered as in the SMILES, hydrogens last)

bond	length (Å)
C1-P2	1.836
P2-C3	1.834
C3-O4	1.440
O4-C5	1.337
C5=O6	1.206
C5-C7	1.528
C7-C8	1.527
C8-F9	1.362
C8-F10	1.359
C7-C11	1.533
C11-C12	1.530
C12-C13	1.530
C13-C14	1.530
C14-C15	1.528
C15-C16	1.531
P2-C17	1.833
C17:C18	1.396
C18:C19	1.388
C19:C20	1.387
C20:C21	1.390
C21:N22	1.334
C16-C7	1.542
N22:C17	1.342
C1-H23	1.090
C1-H24	1.089
C1-H25	1.089
C3-H26	1.090
C3-H27	1.088
C8-H28	1.088
C11-H29	1.092
C11-H30	1.089
C12-H31	1.092
C12-H32	1.091
C13-H33	1.093
C13-H34	1.091
C14-H35	1.092
C14-H36	1.092
C15-H37	1.091
C15-H38	1.093
C16-H39	1.091
C16-H40	1.091
C18-H41	1.080
C19-H42	1.081
C20-H43	1.080
C21-H44	1.083

angle	value (degrees)
C1-P2-C3	100.1
C1-P2-C17	101.0
C3-P2-C17	97.9
P2-C3-O4	110.6
C3-O4-C5	114.8
O4-C5-O6	123.7
O4-C5-C7	113.5
O6-C5-C7	122.8
C5-C7-C8	104.3
C5-C7-C11	114.3
C5-C7-C16	106.5
C8-C7-C11	109.2
C8-C7-C16	107.1
C11-C7-C16	114.8